Computed proton affinities (gas phase, 298.15 K, machine-learned potential, ±0.6 kcal/mol)

CCc1coc(C(F)(F)F)n1

ion formed               atom  proton affinity (kcal/mol)
CCc1coc(C(F)(F)F)[nH+]1  N     205.3

NCCCc1ccc(C(F)(F)F)cc1

ion formed                   atom  proton affinity (kcal/mol)
[NH3+]CCCc1ccc(C(F)(F)F)cc1  N     222.2